# Bonds broken and formed (calculated, gas phase, 298.15 K, bond dissociation enthalpies in kJ/mol, ±1.8 kJ/mol)

O=C(Cl)CBr + C -> CBr + CC(=O)Cl; broken Br-C in O=C(Cl)CBr 255, C-H in C 438; formed Br-C in CBr 294, C-H in CC(=O)Cl 410; ΔH 693 - 704 = -11 kJ/mol

O=C(Cl)CS + C -> CCC(=O)Cl + S; broken C-S in O=C(Cl)CS 284, C-H in C 438; formed C-C in CCC(=O)Cl 362, S-H in S 380; ΔH 722 - 742 = -20 kJ/mol

C#CCC(=O)CC(N)=O + [H][H] -> CC(N)=O + C#CCC=O; broken C-C in C#CCC(=O)CC(N)=O 344, H-H in [H][H] 435; formed C-H in CC(N)=O 412, C-H in C#CCC=O 378; ΔH 779 - 790 = -11 kJ/mol

C#CCC(=O)CCl + F -> O=C(CCl)CC#CF + [H][H]; broken C-H in C#CCC(=O)CCl 560, F-H in F 570; formed C-F in O=C(CCl)CC#CF 539, H-H in [H][H] 435; ΔH 1130 - 974 = 156 kJ/mol